## Bond strengths, computed (gas phase, 298.15 K, machine-learned potential, ±0.5 kcal/mol)

### Oc1cccnc1-c1ccccc1

| bond | radicals formed | bond dissociation enthalpy (kcal/mol) |
| --- | --- | --- |
| C-O | hydroxyl radical ([OH]) + [c]1cccnc1-c1ccccc1 | 109.7 |
| C-C | Oc1[c]nccc1 + phenyl radical ([c]1ccccc1) | 112.7 |
| O-H | [O]c1cccnc1-c1ccccc1 + hydrogen atom ([H]) | 87.0 |
| C-H | Oc1[c]ccnc1-c1ccccc1 + hydrogen atom ([H]) | 114.3 |
| C-H | Oc1c[c]cnc1-c1ccccc1 + hydrogen atom ([H]) | 113.1 |
| C-H | Oc1cc[c]nc1-c1ccccc1 + hydrogen atom ([H]) | 108.1 |
| C-H | Oc1cccnc1-c1[c]cccc1 + hydrogen atom ([H]) | 109.0 |
| C-H | Oc1cccnc1-c1c[c]ccc1 + hydrogen atom ([H]) | 112.8 |
| C-H | Oc1cccnc1-c1cc[c]cc1 + hydrogen atom ([H]) | 113.0 |

### Oc1cccnc1Br

| bond | radicals formed | bond dissociation enthalpy (kcal/mol) |
| --- | --- | --- |
| C-O | hydroxyl radical ([OH]) + Brc1[c]cccn1 | 114.9 |
| C-Br | Oc1[c]nccc1 + bromine atom ([Br]) | 78.8 |
| O-H | [O]c1cccnc1Br + hydrogen atom ([H]) | 91.0 |
| C-H | Oc1[c]ccnc1Br + hydrogen atom ([H]) | 114.5 |
| C-H | Oc1c[c]cnc1Br + hydrogen atom ([H]) | 113.8 |
| C-H | Oc1cc[c]nc1Br + hydrogen atom ([H]) | 109.6 |

### Oc1cccnc1Cl

| bond | radicals formed | bond dissociation enthalpy (kcal/mol) |
| --- | --- | --- |
| C-O | hydroxyl radical ([OH]) + Clc1[c]cccn1 | 114.7 |
| C-Cl | Oc1[c]nccc1 + chlorine atom ([Cl]) | 93.7 |
| O-H | [O]c1cccnc1Cl + hydrogen atom ([H]) | 90.8 |
| C-H | Oc1[c]ccnc1Cl + hydrogen atom ([H]) | 114.7 |
| C-H | Oc1c[c]cnc1Cl + hydrogen atom ([H]) | 113.9 |
| C-H | Oc1cc[c]nc1Cl + hydrogen atom ([H]) | 109.6 |